Reaction enthalpies from bond strengths (calculated, isolated molecules, 298.15 K, bond dissociation enthalpies in kJ/mol, machine-learned potential, ±3 kJ/mol)

C=Cc1cccc(OCS(C)(=O)=O)c1 + chloromethane, CCl -> Cc1cccc(OCS(C)(=O)=O)c1 + vinyl chloride, C=CCl
Broken: C-C in C=Cc1cccc(OCS(C)(=O)=O)c1 487.5, C-Cl in chloromethane, CCl 349.7
Formed: C-C in Cc1cccc(OCS(C)(=O)=O)c1 433.5, C-Cl in vinyl chloride, C=CCl 396.0
ΔH = 837.2 - 829.5 = 7.7 kJ/mol